Isomers (calculated, isolated molecules, 298.15 K)

**C8H8BrN5O3S (±3 kJ/mol)**

{"isomer": "O=C(Nc1cccs1)N[C@@H](Br)Oc1nc(O)n[nH]1", "relative_enthalpy_kj_per_mol": 0.0}
{"isomer": "O=CCC[C@@H](Nc1onnc1O)c1nsc(Br)n1", "relative_enthalpy_kj_per_mol": 239.3}

**C9H8ClN5OS (±3 kJ/mol)**

{"isomer": "CC(=O)Nc1nnnc2c(Cl)nc(C)c(S)c12", "relative_enthalpy_kj_per_mol": 0.0}
{"isomer": "CSc1c(Cl)c(/C=N/O)c2ncnnc2c1N", "relative_enthalpy_kj_per_mol": 113.2}

**C6H5ClN2O2 (±2 kJ/mol)**

{"isomer": "CC(=O)Oc1cnc(Cl)nc1", "relative_enthalpy_kj_per_mol": 0.0}
{"isomer": "O=Cc1nc(CO)cnc1Cl", "relative_enthalpy_kj_per_mol": 76.8}

**C7H10O3 (±0.8 kJ/mol)**

{"isomer": "C=CC[C@@H]1COC(=O)[C@H]1O", "relative_enthalpy_kj_per_mol": 0.0}
{"isomer": "C=CC[C@@H]1COC(=O)[C@@H]1O", "relative_enthalpy_kj_per_mol": 0.6}

**C11H14N2O3S (±1.1 kJ/mol)**

{"isomer": "C=C[C@@]1(SC)C[C@H]2OC[C@@]2(C#N)C[C@@H]1[N+](=O)[O-]", "relative_enthalpy_kj_per_mol": 0.0}
{"isomer": "C=C[C@@]1(SC)C[C@@H]2OC[C@]2(C#N)C[C@@H]1[N+](=O)[O-]", "relative_enthalpy_kj_per_mol": 8.9}
{"isomer": "C=C[C@@]1(SC)C[C@@H]2OC[C@@]2(C#N)C[C@H]1[N+](=O)[O-]", "relative_enthalpy_kj_per_mol": 60.2}
{"isomer": "C=C[C@@]1(SC)C[C@@H]2OC[C@@]2(C#N)C[C@@H]1[N+](=O)[O-]", "relative_enthalpy_kj_per_mol": 79.5}

**C8H13F3N6O2 (±1.2 kJ/mol)**

{"isomer": "NN[C@@H]1c2nn[nH]c2CC[C@H](OC(F)(F)F)[C@H]1NO", "relative_enthalpy_kj_per_mol": 0.0}
{"isomer": "NN[C@@H]1c2nn[nH]c2CC[C@@H](OC(F)(F)F)[C@@H]1NO", "relative_enthalpy_kj_per_mol": 7.0}
{"isomer": "NN[C@@H]1c2nn[nH]c2CC[C@@H](OC(F)(F)F)[C@H]1NO", "relative_enthalpy_kj_per_mol": 7.4}
{"isomer": "NN[C@@H]1c2nn[nH]c2CC[C@H](OC(F)(F)F)[C@@H]1NO", "relative_enthalpy_kj_per_mol": 11.9}